## Enthalpies of isomers (computed, isolated molecules, 298.15 K)

### C11H18N2O3Si (±1.1 kJ/mol)

isomer                             enthalpy above the lowest of these (kJ/mol)
COc1c(NO)ccc([Si](C)(C)C)c1/C=N/O  0.0
COc1c(NO)ccc([Si](C)(C)C)c1/C=N\O  4.8

### C9H18NPS (±2 kJ/mol)

isomer                              enthalpy above the lowest of these (kJ/mol)
CP(C)[C@@]12C[C@@H](N)[C@@H]1CCCS2  30.6
CP(C)[C@@]12CCSC[C@@H]1CCN2         0.0

### C15H22O2 (±3 kJ/mol)

isomer                               enthalpy above the lowest of these (kJ/mol)
C[C@@H](CC(C)(C)C)OC(=O)Cc1ccccc1    9.0
CC(C)C[C@@H](C)OC(=O)CCc1ccccc1      0.0
CC(C)CC(=O)O[C@@H](C)CCc1ccccc1      2.6
Cc1ccc(CC(=O)C[C@@H](O)C(C)(C)C)cc1  38.6
COC(Cc1ccccc1)(CC1CCC1)OC            214.0
COC(Cc1ccc(C)cc1)(OC)C1CCC1          202.5

### C10H11NO (±0.9 kJ/mol)

isomer                enthalpy above the lowest of these (kJ/mol)
C=C/C=C(/O)Cc1ccncc1  3.0
C=C/C=C(\O)Cc1ccncc1  0.0

### C8H16OSi (±1.9 kJ/mol)

isomer                   enthalpy above the lowest of these (kJ/mol)
C=C(C)C(=O)C[Si](C)(C)C  0.0
COC=C=CC[Si](C)(C)C      177.2
C=CC/C(O)=C/[Si](C)(C)C  62.9
C[Si](C)(C)CC=C=CCO      140.8

### C12H14O2 (±1 kJ/mol)

isomer                enthalpy above the lowest of these (kJ/mol)
C=CCOC/C=C/Oc1ccccc1  1.4
C=CCOC/C=C\Oc1ccccc1  0.0

### C9H9N (±0.8 kJ/mol)

isomer              enthalpy above the lowest of these (kJ/mol)
C=C(/C=C/C#CC)CC#N  0.0
C=C(/C=C\C#CC)CC#N  2.8

### C13H16N2O3 (±1.2 kJ/mol)

isomer                                      enthalpy above the lowest of these (kJ/mol)
C=C[C@@H](N/C=C/CCO)c1ccc([N+](=O)[O-])cc1  0.0
C=C[C@@H](N/C=C\CCO)c1ccc([N+](=O)[O-])cc1  5.2